## Bond strengths of CCCC(=O)OC(C)CC=O (computed, gas phase, 298.15 K, machine-learned potential, ±2 kJ/mol)

bond: radicals formed; bond dissociation enthalpy (kJ/mol)
C-C: C[CH]OC(=O)CCC + [CH2]C=O; 341.8
C-C: [CH2]C(C)OC(=O)CCC + [CH]=O (formyl radical); 352.3
C-C: [CH2]C (ethyl radical) + [CH2]C(=O)OC(C)CC=O; 359.5
C-H: CCCC(=O)OC(C)C[C]=O + [H] (hydrogen atom); 374.5
C-C: [CH3] (methyl radical) + [CH2]CC(=O)OC(C)CC=O; 375.3
C-O: CCCC([O])=O + C[CH]CC=O; 376.0
C-C: CCCC(=O)O[CH]CC=O + [CH3] (methyl radical); 377.9
C-H: CCCC(=O)OC(C)[CH]C=O + [H] (hydrogen atom); 386.6
C-C: [CH2]CC + CC(CC=O)O[C]=O; 391.4
C-H: CC[CH]C(=O)OC(C)CC=O + [H] (hydrogen atom); 394.5
C-H: C[CH]CC(=O)OC(C)CC=O + [H] (hydrogen atom); 415.2
C-H: CCCC(=O)O[C](C)CC=O + [H] (hydrogen atom); 416.3
C-O: CCC[C]=O + CC([O])CC=O; 421.0
C-H: [CH2]CCC(=O)OC(C)CC=O + [H] (hydrogen atom); 425.3
C-H: [CH2]C(CC=O)OC(=O)CCC + [H] (hydrogen atom); 431.8